# Enthalpies of homolysis of NC(=O)C1(Cl)CCCN1 (computed, gas phase, 298.15 K, ±2 kJ/mol)

| bond | radicals formed | enthalpy of homolysis (kJ/mol) |
| --- | --- | --- |
| C-Cl | NC(=O)[C]1CCCN1 + [Cl] | 288 |
| C-C | N[C]=O + Cl[C]1CCCN1 | 342 |
| C-H | NC(=O)C1(Cl)CC[CH]N1 + [H] | 386 |
| N-H | NC(=O)C1(Cl)CCC[N]1 + [H] | 402 |
| C-H | NC(=O)C1(Cl)[CH]CCN1 + [H] | 408 |
| C-H | NC(=O)C1(Cl)C[CH]CN1 + [H] | 411 |
| C-N | [NH2] + O=[C]C1(Cl)CCCN1 | 422 |
| N-H | [NH]C(=O)C1(Cl)CCCN1 + [H] | 474 |